Computed reaction energies (isolated molecules, 298.15 K, ±0.5 kcal/mol):

| reaction | type | ΔH (kcal/mol) |
| --- | --- | --- |
| NCSCC1CC1 + ClCl = NC(Cl)SCC1CC1 + Cl | chlorination of a saturated carbon | -32.4 |
| NCSCC1CC1 + OO = NCS(=O)CC1CC1 + O | oxidation of the sulfur atom with hydrogen peroxide | -52.0 |
| NCSCC1CC1 + [H][H] = CC(C)CSCN | opening of the three-membered ring with hydrogen | -37.7 |
| NCSCC1CC1 + [H][H] = CCCCSCN | opening of the three-membered ring with hydrogen | -35.8 |
| NCSCC1CC1 + ClCl = NCSCC1CC1Cl + Cl | chlorination of a saturated carbon | -29.0 |
| NCSCC1CC1 + C = CC1CC1 + CSCN | exchange of groups with methane | 3.7 |